Calculated acidities of CS(=O)(=O)C1CCCO1 (gas phase, 298.15 K, ±0.02 eV)

| ion formed | atom | deprotonation enthalpy (eV) |
| --- | --- | --- |
| [CH2-]S(=O)(=O)C1CCCO1 | C | 15.882 |
| CS(=O)(=O)[C-]1CCCO1 | C | 16.227 |